Conformers of CC(C)[C@H]1CC[C@@H](S(C)(=O)=O)C1 (computed, isolated molecules, atoms numbered as in the SMILES, hydrogens last, machine-learned potential, ±0.1 kcal/mol)

conformer,shape,relative energy (kcal/mol)
1,C1-C2-C4-C5 -177°; C6-C7-S8-C9 179°,0.00
2,C1-C2-C4-C5 -175°; C6-C7-S8-C9 -69°,0.17
3,C1-C2-C4-C5 60°; C6-C7-S8-C9 56°,1.17
4,C1-C2-C4-C5 -51°; C6-C7-S8-C9 179°,1.17
5,C1-C2-C4-C5 -57°; C6-C7-S8-C9 -70°,1.37